## Bond strengths, calculated (isolated molecules, 298.15 K, some bonds left out, ±0.6 kcal/mol)

### CC(=O)C1C(Br)C1CO

bond	radicals formed	bond dissociation enthalpy (kcal/mol)
C-Br	CC(=O)C1[CH]C1CO + [Br] (bromine atom)	77.1
C-C	[CH3] (methyl radical) + O=[C]C1C(Br)C1CO	86.3
C-O	[CH2]C1C(Br)C1C(C)=O + [OH] (hydroxyl radical)	91.8
C-C	C[C]=O (acetyl radical) + OCC1[CH]C1Br	93.3
C-H	CC(=O)C1C(Br)C1[CH]O + [H] (hydrogen atom)	93.4
C-H	[CH2]C(=O)C1C(Br)C1CO + [H] (hydrogen atom)	96.2
C-C	CC(=O)C1[CH]C1Br + [CH2]O	97.1
O-H	CC(=O)C1C(Br)C1C[O] + [H] (hydrogen atom)	106.6
C-H	CC(=O)C1[C](CO)C1Br + [H] (hydrogen atom)	106.8
C-H	CC(=O)C1[C](Br)C1CO + [H] (hydrogen atom)	107.0

### CC(=O)C1C(CCO)C1NC(=O)c1cnncc1Nc1csnn1

bond	radicals formed	bond dissociation enthalpy (kcal/mol)
C-C	[CH3] (methyl radical) + O=[C]C1C(CCO)C1NC(=O)c1cnncc1Nc1csnn1	86.7
C-C	[CH2]C1C(NC(=O)c2cnncc2Nc2csnn2)C1C(C)=O + [CH2]O	87.5
N-H	CC(=O)C1C(CCO)C1NC(=O)c1cnncc1[N]c1csnn1 + [H] (hydrogen atom)	90.6
C-N	CC(=O)C1C(CCO)C1NC(=O)c1[c]cnnc1 + [NH]c1csnn1	94.0
C-H	CC(=O)C1C(C[CH]O)C1NC(=O)c1cnncc1Nc1csnn1 + [H] (hydrogen atom)	96.4
C-C	C[C]=O (acetyl radical) + O=C(NC1[CH]C1CCO)c1cnncc1Nc1csnn1	97.0
C-O	[CH2]CC1C(NC(=O)c2cnncc2Nc2csnn2)C1C(C)=O + [OH] (hydroxyl radical)	98.2
C-N	CC(=O)C1C([NH])C1CCO + O=[C]c1cnncc1Nc1csnn1	99.4
C-H	CC(=O)C1C([CH]CO)C1NC(=O)c1cnncc1Nc1csnn1 + [H] (hydrogen atom)	99.6
C-H	[CH2]C(=O)C1C(CCO)C1NC(=O)c1cnncc1Nc1csnn1 + [H] (hydrogen atom)	100.5
C-N	CC(=O)C1C(CCO)C1NC(=O)c1cnncc1[NH] + [c]1csnn1	101.0
C-C	CC(=O)C1C(CCO)C1N[C]=O + [c]1cnncc1Nc1csnn1	102.8
C-C	CC(=O)C1[CH]C1NC(=O)c1cnncc1Nc1csnn1 + [CH2]CO	103.2
C-H	CC(=O)C1[C](NC(=O)c2cnncc2Nc2csnn2)C1CCO + [H] (hydrogen atom)	103.3
N-H	CC(=O)C1C(CCO)C1[N]C(=O)c1cnncc1Nc1csnn1 + [H] (hydrogen atom)	104.5
C-H	CC(=O)C1C(CCO)C1NC(=O)c1[c]nncc1Nc1csnn1 + [H] (hydrogen atom)	106.1
C-H	CC(=O)[C]1C(CCO)C1NC(=O)c1cnncc1Nc1csnn1 + [H] (hydrogen atom)	106.5
O-H	CC(=O)C1C(CC[O])C1NC(=O)c1cnncc1Nc1csnn1 + [H] (hydrogen atom)	106.7
C-H	CC(=O)C1C(CCO)C1NC(=O)c1cnn[c]c1Nc1csnn1 + [H] (hydrogen atom)	108.1
C-H	CC(=O)C1[C](CCO)C1NC(=O)c1cnncc1Nc1csnn1 + [H] (hydrogen atom)	108.6
C-N	CC(=O)C1[CH]C1CCO + [NH]C(=O)c1cnncc1Nc1csnn1	110.7
C-H	CC(=O)C1C(CCO)C1NC(=O)c1cnncc1Nc1[c]snn1 + [H] (hydrogen atom)	119.6